Conformers (calculated, isolated molecules, atoms numbered as in the SMILES, hydrogens last, ±0.004 eV):

CC(=O)Oc1ccc(C#N)cc1

conformer: shape | relative energy (eV)
- 1: C1-C2-O4-C5 180°; C2-O4-C5-C6 -91° | 0.000
- 2: C1-C2-O4-C5 0°; C2-O4-C5-C6 -92° | 0.189

CC(=O)Oc1ccc(C(N)=O)cc1

- 1: C1-C2-O4-C5 -179°; C2-O4-C5-C6 60°; C7-C8-C9-N10 -19°; C8-C9-N10-H19 -171° | 0.000
- 2: C1-C2-O4-C5 178°; C2-O4-C5-C6 -128°; C7-C8-C9-N10 -18°; C8-C9-N10-H19 -172° | 0.015
- 3: C1-C2-O4-C5 -1°; C2-O4-C5-C6 -88°; C7-C8-C9-N10 -159°; C8-C9-N10-H19 172° | 0.181
- 4: C1-C2-O4-C5 0°; C2-O4-C5-C6 -94°; C7-C8-C9-N10 19°; C8-C9-N10-H19 172° | 0.189

CC(=O)Oc1ccc(CCO)cc1

- 1: C1-C2-O4-C5 -179°; C2-O4-C5-C6 92°; C7-C8-C9-C10 -82°; C8-C9-C10-O11 -62°; C9-C10-O11-H23 62° | 0.000
- 2: C1-C2-O4-C5 -180°; C2-O4-C5-C6 -120°; C7-C8-C9-C10 -96°; C8-C9-C10-O11 62°; C9-C10-O11-H23 -59° | 0.002
- 3: C1-C2-O4-C5 179°; C2-O4-C5-C6 -125°; C7-C8-C9-C10 85°; C8-C9-C10-O11 -180°; C9-C10-O11-H23 179° | 0.049
- 4: C1-C2-O4-C5 180°; C2-O4-C5-C6 64°; C7-C8-C9-C10 88°; C8-C9-C10-O11 -180°; C9-C10-O11-H23 180° | 0.052
- 5: C1-C2-O4-C5 179°; C2-O4-C5-C6 -118°; C7-C8-C9-C10 -88°; C8-C9-C10-O11 178°; C9-C10-O11-H23 65° | 0.056

CC(=O)Oc1ccc(CCl)cc1

- 1: C1-C2-O4-C5 180°; C2-O4-C5-C6 -125°; C7-C8-C9-Cl10 -92° | 0.000
- 2: C1-C2-O4-C5 180°; C2-O4-C5-C6 -125°; C7-C8-C9-Cl10 86° | 0.008
- 3: C1-C2-O4-C5 1°; C2-O4-C5-C6 91°; C7-C8-C9-Cl10 -90° | 0.170
- 4: C1-C2-O4-C5 0°; C2-O4-C5-C6 -92°; C7-C8-C9-Cl10 -89° | 0.180